Conformers, computed (isolated molecules, atoms numbered as in the SMILES, hydrogens last, ±0.1 kcal/mol)

CN[C@H]1CC[C@](C)(N)[C@H](C(N)=O)C1

conformer	shape	ΔE (kcal/mol)
1	C1-N2-C3-C4 72°; C5-C6-N8-H26 69°; C6-C9-C10-N11 -41°; C9-C10-N11-H29 179°; N2 on C3 axial; C7 on C6 equatorial; N8 on C6 axial; C10 on C9 equatorial; hydrogen bond N11-H···N8 2.01 Å	0.00
2	C1-N2-C3-C4 165°; C5-C6-N8-H26 70°; C6-C9-C10-N11 136°; C9-C10-N11-H29 1°; N2 on C3 axial; C7 on C6 equatorial; N8 on C6 axial; C10 on C9 equatorial; hydrogen bond N8-H···O12 2.11 Å	0.50
3	C1-N2-C3-C4 68°; C5-C6-N8-H26 -53°; C6-C9-C10-N11 115°; C9-C10-N11-H29 -176°; N2 on C3 axial; C7 on C6 equatorial; N8 on C6 axial; C10 on C9 equatorial; hydrogen bond N8-H···O12 2.23 Å	1.37
4	C1-N2-C3-C4 62°; C5-C6-N8-H26 47°; C6-C9-C10-N11 -72°; C9-C10-N11-H29 -10°; N2 on C3 axial; C7 on C6 equatorial; N8 on C6 axial; C10 on C9 equatorial	3.48

CN[C@H]1CC[C@@](C)(N)[C@H](C(N)=O)C1

conformer	shape	ΔE (kcal/mol)
1	C1-N2-C3-C4 172°; C5-C6-N8-H26 48°; C6-C9-C10-N11 55°; C9-C10-N11-H29 -20°; N2 on C3 axial; C7 on C6 axial; N8 on C6 equatorial; C10 on C9 equatorial; hydrogen bond N11-H···N8 2.00 Å	0.00
2	C1-N2-C3-C4 66°; C5-C6-N8-H26 -66°; C6-C9-C10-N11 64°; C9-C10-N11-H29 -19°; hydrogen bond N11-H···N8 2.18 Å	3.45
3	C1-N2-C3-C4 70°; C5-C6-N8-H26 63°; C6-C9-C10-N11 118°; C9-C10-N11-H29 180°; N2 on C3 equatorial; C7 on C6 equatorial; N8 on C6 axial; C10 on C9 axial	4.09
4	C1-N2-C3-C4 169°; C5-C6-N8-H26 -70°; C6-C9-C10-N11 -121°; C9-C10-N11-H29 -179°; N2 on C3 axial; C7 on C6 axial; N8 on C6 equatorial; C10 on C9 equatorial; hydrogen bond N8-H···O12 2.06 Å	4.24

CN[C@H]1CC[C@@](C)(N)[C@@H](C(N)=O)C1

conformer	shape	ΔE (kcal/mol)
1	C1-N2-C3-C4 168°; C5-C6-N8-H26 -70°; C6-C9-C10-N11 44°; C9-C10-N11-H29 -178°; N2 on C3 equatorial; C7 on C6 equatorial; N8 on C6 axial; C10 on C9 equatorial; hydrogen bond N11-H···N8 2.02 Å	0.00
2	C1-N2-C3-C4 172°; C5-C6-N8-H26 46°; C6-C9-C10-N11 43°; C9-C10-N11-H29 -12°; N2 on C3 equatorial; C7 on C6 equatorial; N8 on C6 axial; C10 on C9 equatorial; hydrogen bond N11-H···N8 2.01 Å	0.74
3	C1-N2-C3-C4 61°; C5-C6-N8-H26 -67°; C6-C9-C10-N11 -144°; C9-C10-N11-H29 -8°; N2 on C3 equatorial; C7 on C6 equatorial; N8 on C6 axial; C10 on C9 equatorial; hydrogen bond N8-H···O12 2.11 Å	1.87
4	C1-N2-C3-C4 71°; C5-C6-N8-H26 52°; C6-C9-C10-N11 -114°; C9-C10-N11-H29 176°; N2 on C3 equatorial; C7 on C6 equatorial; N8 on C6 axial; C10 on C9 equatorial; hydrogen bond N8-H···O12 2.24 Å	1.94
5	C1-N2-C3-C4 165°; C5-C6-N8-H26 -160°; C6-C9-C10-N11 70°; C9-C10-N11-H29 171°; N2 on C3 equatorial; C7 on C6 equatorial; N8 on C6 axial; C10 on C9 equatorial	2.19